Calculated acidities of CCCC=CCC=O (gas phase, 298.15 K, ±0.5 kcal/mol)

ion formed: atom; deprotonation enthalpy (kcal/mol)
- CCCC=C[CH-]C=O: C; 350.2